**Bonds broken and formed (computed, gas phase, 298.15 K, bond dissociation enthalpies in kJ/mol, machine-learned potential, ±3 kJ/mol)**

NC(=O)c1cccc(CC[N+](=O)[O-])c1 + chlorine (ClCl) -> NC(=O)c1cccc(CC[N+](=O)[O-])c1Cl + hydrogen chloride (Cl)
Broken: C-H in NC(=O)c1cccc(CC[N+](=O)[O-])c1 463.4, Cl-Cl in chlorine (ClCl) 242.0
Formed: C-Cl in NC(=O)c1cccc(CC[N+](=O)[O-])c1Cl 382.1, H-Cl in hydrogen chloride (Cl) 431.1
ΔH = 705.4 - 813.2 = -107.8 kJ/mol